**Conformers of NCc1cccc(NCF)c1 (calculated, gas phase, atoms numbered as in the SMILES, hydrogens last, machine-learned potential, ±0.4 kJ/mol)**

| conformer | shape | energy above the lowest (kJ/mol) |
| --- | --- | --- |
| 1 | H12-N1-C2-C3 -66°; N1-C2-C3-C4 146°; C6-C7-N8-C9 3°; C7-N8-C9-F10 70° | 0.0 |
| 2 | H12-N1-C2-C3 -57°; N1-C2-C3-C4 94°; C6-C7-N8-C9 -178°; C7-N8-C9-F10 69° | 0.1 |
| 3 | H12-N1-C2-C3 -65°; N1-C2-C3-C4 148°; C6-C7-N8-C9 -176°; C7-N8-C9-F10 70° | 0.5 |
| 4 | H12-N1-C2-C3 58°; N1-C2-C3-C4 -88°; C6-C7-N8-C9 4°; C7-N8-C9-F10 69° | 0.9 |
| 5 | H12-N1-C2-C3 -178°; N1-C2-C3-C4 36°; C6-C7-N8-C9 180°; C7-N8-C9-F10 70° | 1.1 |